## Conformers (calculated, isolated molecules, atoms numbered as in the SMILES, hydrogens last, ±0.1 kcal/mol)

### C#C/C=C\C(=C)C(F)(F)F

conformer  shape                                energy above the lowest (kcal/mol)
1          C3-C4-C5-C6 17°; C4-C5-C7-F8 180°    0.00
2          C3-C4-C5-C6 180°; C4-C5-C7-F8 -180°  2.20

15
C#C/C=C\C(=C)C(F)(F)F conformer 1, 0.00 kcal/mol
C 0.144 2.943 1.325
C 0.382 2.243 0.368
C 0.701 1.481 -0.788
C 0.444 0.175 -0.989
C -0.226 -0.764 -0.091
C -0.996 -0.468 0.962
C -0.002 -2.206 -0.459
F -0.611 -3.059 0.361
F 1.304 -2.508 -0.453
F -0.448 -2.460 -1.699
H -0.067 3.547 2.172
H 1.215 2.019 -1.573
H 0.791 -0.243 -1.924
H -1.191 0.555 1.236
H -1.440 -1.254 1.552

15
C#C/C=C\C(=C)C(F)(F)F conformer 2, 2.20 kcal/mol
C -0.511 -1.558 2.644
C -0.314 -0.496 2.105
C -0.089 0.805 1.583
C 0.113 1.195 0.308
C 0.171 0.455 -0.949
C 0.387 1.110 -2.098
C -0.008 -1.040 -0.993
F 0.082 -1.517 -2.239
F 0.924 -1.668 -0.271
F -1.205 -1.404 -0.526
H -0.683 -2.512 3.076
H -0.081 1.591 2.327
H 0.261 2.258 0.168
H 0.436 0.597 -3.044
H 0.516 2.182 -2.091

### C#C/C=C/C(=C)C1CC1

conformer  shape                                 energy above the lowest (kcal/mol)
1          C3-C4-C5-C6 -177°; C4-C5-C7-C8 -153°  0.00
2          C3-C4-C5-C6 35°; C4-C5-C7-C8 -154°    2.91
3          C3-C4-C5-C6 33°; C4-C5-C7-C8 85°      3.33

19
C#C/C=C/C(=C)C1CC1 conformer 1, 0.00 kcal/mol
C -1.103 -4.246 0.496
C -0.716 -3.114 0.323
C -0.229 -1.792 0.129
C -0.983 -0.801 -0.381
C -0.510 0.562 -0.601
C -1.362 1.490 -1.063
C 0.917 0.859 -0.306
C 1.364 2.236 0.084
C 1.338 1.141 1.114
H -1.450 -5.238 0.643
H 0.796 -1.600 0.417
H -2.011 -1.012 -0.653
H -1.043 2.504 -1.256
H -2.396 1.242 -1.260
H 1.622 0.280 -0.888
H 2.325 2.569 -0.277
H 0.615 3.007 0.165
H 2.277 0.736 1.459
H 0.552 1.178 1.854

19
C#C/C=C/C(=C)C1CC1 conformer 2, 2.91 kcal/mol
C -2.886 -2.227 2.805
C -1.940 -1.598 2.394
C -0.815 -0.855 1.938
C -0.632 -0.522 0.649
C 0.526 0.226 0.140
C 1.752 0.079 0.657
C 0.230 1.120 -1.013
C 1.284 1.511 -2.001
C 0.219 0.528 -2.401
H -3.721 -2.780 3.157
H -0.094 -0.544 2.684
H -1.393 -0.792 -0.074
H 2.585 0.663 0.294
H 1.944 -0.637 1.443
H -0.543 1.854 -0.824
H 2.281 1.125 -1.855
H 1.238 2.506 -2.415
H -0.549 0.851 -3.087
H 0.514 -0.507 -2.489

19
C#C/C=C/C(=C)C1CC1 conformer 3, 3.33 kcal/mol
C -0.878 0.429 4.447
C -0.512 0.612 3.311
C -0.090 0.864 1.975
C 0.207 -0.114 1.102
C 0.652 0.107 -0.281
C 1.394 1.164 -0.633
C 0.222 -0.944 -1.243
C -1.144 -0.850 -1.876
C 0.096 -0.675 -2.710
H -1.199 0.261 5.445
H -0.026 1.900 1.668
H 0.077 -1.144 1.416
H 1.709 1.312 -1.656
H 1.717 1.890 0.099
H 0.529 -1.945 -0.967
H -1.719 0.038 -1.655
H -1.718 -1.756 -1.990
H 0.365 -1.468 -3.390
H 0.317 0.320 -3.064